**Conformers of OCCN1C[C@H]2CCC[C@H]2C1 (calculated, gas phase, atoms numbered as in the SMILES, hydrogens last, from a machine-learned potential, ±0.004 eV)**

| conformer | shape | energy above the lowest (eV) |
| --- | --- | --- |
| 1 | H12-O1-C2-C3 34°; O1-C2-C3-N4 -53°; C2-C3-N4-C5 -74°; hydrogen bond O1-H···N4 2.19 Å | 0.000 |
| 2 | H12-O1-C2-C3 -34°; O1-C2-C3-N4 53°; C2-C3-N4-C5 73°; hydrogen bond O1-H···N4 2.20 Å | 0.013 |
| 3 | H12-O1-C2-C3 -35°; O1-C2-C3-N4 53°; C2-C3-N4-C5 73°; hydrogen bond O1-H···N4 2.21 Å | 0.083 |
| 4 | H12-O1-C2-C3 -39°; O1-C2-C3-N4 54°; C2-C3-N4-C5 -162°; hydrogen bond O1-H···N4 2.20 Å | 0.111 |
| 5 | H12-O1-C2-C3 66°; O1-C2-C3-N4 -177°; C2-C3-N4-C5 -69° | 0.149 |